# Proton affinities, computed (isolated molecules, 298.15 K, machine-learned potential, ±0.5 kcal/mol)

## O=[N+]([O-])CSCC(F)(F)F

ion formed	atom	proton affinity (kcal/mol)
O=[N+]([O-])C[SH+]CC(F)(F)F	S	172.8

## O=[N+]([O-])CSCC1CC1

ion formed	atom	proton affinity (kcal/mol)
O=[N+]([O-])C[SH+]CC1CC1	S	188.9

## O=[N+]([O-])CSCCO

ion formed	atom	proton affinity (kcal/mol)
O=[N+]([O-])CSCC[OH2+]	O	196.5
O=[N+]([O-])C[SH+]CCO	S	189.4

## O=[N+]([O-])CSCCl

ion formed	atom	proton affinity (kcal/mol)
O=[N+]([O-])C[SH+]CCl	S	175.9